Conformers, calculated (isolated molecules, atoms numbered as in the SMILES, hydrogens last, from a machine-learned potential, ±0.4 kJ/mol):

**COCc1cccc(/C=C\CC#N)c1**

conformer: shape | energy above the lowest (kJ/mol)
1: C1-O2-C3-C4 69°; O2-C3-C4-C5 57°; C7-C8-C9-C10 142°; C9-C10-C11-C12 101° | 0.0
2: C1-O2-C3-C4 -174°; O2-C3-C4-C5 -130°; C7-C8-C9-C10 142°; C9-C10-C11-C12 103° | 0.4
3: C1-O2-C3-C4 69°; O2-C3-C4-C5 -130°; C7-C8-C9-C10 -43°; C9-C10-C11-C12 103° | 0.7
4: C1-O2-C3-C4 178°; O2-C3-C4-C5 -21°; C7-C8-C9-C10 137°; C9-C10-C11-C12 102° | 1.0
5: C1-O2-C3-C4 69°; O2-C3-C4-C5 45°; C7-C8-C9-C10 -44°; C9-C10-C11-C12 103° | 1.2

**COCc1cccc(/C=C\CN)c1**

1: C1-O2-C3-C4 -68°; O2-C3-C4-C5 127°; C7-C8-C9-C10 143°; C9-C10-C11-N12 -142°; C10-C11-N12-H26 -177° | 0.0
2: C1-O2-C3-C4 69°; O2-C3-C4-C5 -138°; C7-C8-C9-C10 -37°; C9-C10-C11-N12 -142°; C10-C11-N12-H26 -177° | 0.4
3: C1-O2-C3-C4 68°; O2-C3-C4-C5 -130°; C7-C8-C9-C10 38°; C9-C10-C11-N12 141°; C10-C11-N12-H26 -66° | 0.6
4: C1-O2-C3-C4 71°; O2-C3-C4-C5 -152°; C7-C8-C9-C10 135°; C9-C10-C11-N12 109°; C10-C11-N12-H26 59° | 0.6
5: C1-O2-C3-C4 -178°; O2-C3-C4-C5 -132°; C7-C8-C9-C10 144°; C9-C10-C11-N12 -143°; C10-C11-N12-H26 -177° | 1.3

**COCc1cccc(/C=C/Cc2ccccc2)c1**

1: C1-O2-C3-C4 -68°; O2-C3-C4-C5 -58°; C7-C8-C9-C10 178°; C9-C10-C11-C12 119°; C10-C11-C12-C13 117° | 0.0
2: C1-O2-C3-C4 69°; O2-C3-C4-C5 47°; C7-C8-C9-C10 15°; C9-C10-C11-C12 0°; C10-C11-C12-C13 92° | 0.0
3: C1-O2-C3-C4 -68°; O2-C3-C4-C5 137°; C7-C8-C9-C10 5°; C9-C10-C11-C12 120°; C10-C11-C12-C13 -66° | 0.0
4: C1-O2-C3-C4 69°; O2-C3-C4-C5 -142°; C7-C8-C9-C10 -17°; C9-C10-C11-C12 -1°; C10-C11-C12-C13 88° | 0.1
5: C1-O2-C3-C4 67°; O2-C3-C4-C5 -129°; C7-C8-C9-C10 14°; C9-C10-C11-C12 -117°; C10-C11-C12-C13 61° | 0.2

**COCc1cccc(/C=C/S)c1**

1: C1-O2-C3-C4 -70°; O2-C3-C4-C5 138°; C7-C8-C9-C10 -176°; C9-C10-S11-H23 1° | 0.0
2: C1-O2-C3-C4 -69°; O2-C3-C4-C5 136°; C7-C8-C9-C10 -12°; C9-C10-S11-H23 -2° | 0.2
3: C1-O2-C3-C4 68°; O2-C3-C4-C5 47°; C7-C8-C9-C10 166°; C9-C10-S11-H23 -2° | 0.3
4: C1-O2-C3-C4 68°; O2-C3-C4-C5 -135°; C7-C8-C9-C10 164°; C9-C10-S11-H23 155° | 0.5
5: C1-O2-C3-C4 -67°; O2-C3-C4-C5 -54°; C7-C8-C9-C10 14°; C9-C10-S11-H23 -154° | 1.2

**COCc1cccc(/C=C\SC)c1**

1: C1-O2-C3-C4 -67°; O2-C3-C4-C5 -58°; C7-C8-C9-C10 156°; C9-C10-S11-C12 -166° | 0.0
2: C1-O2-C3-C4 68°; O2-C3-C4-C5 45°; C7-C8-C9-C10 158°; C9-C10-S11-C12 -167° | 0.1
3: C1-O2-C3-C4 -69°; O2-C3-C4-C5 139°; C7-C8-C9-C10 22°; C9-C10-S11-C12 166° | 1.0
4: C1-O2-C3-C4 -178°; O2-C3-C4-C5 23°; C7-C8-C9-C10 160°; C9-C10-S11-C12 -167° | 2.5
5: C1-O2-C3-C4 -178°; O2-C3-C4-C5 18°; C7-C8-C9-C10 -167°; C9-C10-S11-C12 172° | 2.7

**COCc1cccc(/C=C/c2ccc(Cl)cc2)c1**

1: C1-O2-C3-C4 -69°; O2-C3-C4-C5 139°; C7-C8-C9-C10 175°; C9-C10-C11-C12 178° | 0.0
2: C1-O2-C3-C4 68°; O2-C3-C4-C5 -134°; C7-C8-C9-C10 -1°; C9-C10-C11-C12 -2° | 0.1
3: C1-O2-C3-C4 68°; O2-C3-C4-C5 46°; C7-C8-C9-C10 178°; C9-C10-C11-C12 -179° | 0.2
4: C1-O2-C3-C4 -68°; O2-C3-C4-C5 129°; C7-C8-C9-C10 -8°; C9-C10-C11-C12 171° | 0.3
5: C1-O2-C3-C4 180°; O2-C3-C4-C5 -168°; C7-C8-C9-C10 173°; C9-C10-C11-C12 -7° | 1.3